# Geometry and vibrations (calculated, gas phase, Å, at the energy minimum)

## C=C(C)[C@@H](Br)Cc1ccc(C#N)cc1, C12H12BrN

Harmonic vibrations (cm^-1): 19, 37, 57, 70, 114, 148, 161, 166, 178, 234, 275, 363, 390, 408, 433, 453, 488, 536, 548, 563, 656, 659, 710, 736, 778, 795, 836, 854, 866, 929, 940, 976, 989, 993, 1036, 1041, 1069, 1082, 1127, 1175, 1199, 1204, 1219, 1234, 1311, 1318, 1339, 1342, 1365, 1417, 1443, 1459, 1482, 1498, 1504, 1548, 1613, 1660, 1697, 2281, 3040, 3064, 3103, 3107, 3123, 3137, 3146, 3177, 3186, 3209, 3210, 3236
Zero-point energy: 129.7 kcal/mol
Entropy at 298.15 K (vibrations below 60 cm^-1 counted as 60): 502.8 J/(mol K)
Rotational constants (GHz): 1.369, 0.214, 0.204

26
C=C(C)[C@@H](Br)Cc1ccc(C#N)cc1 C12H12BrN
C 2.12 -0.47 1.48
C 1.05 -1.27 1.40
C 0.12 -1.49 2.55
C 0.75 -1.95 0.10
Br 0.84 -3.91 0.33
C -0.61 -1.60 -0.51
C -0.67 -0.14 -0.84
C 0.04 0.37 -1.93
C 0.02 1.72 -2.23
C -0.72 2.59 -1.43
C -0.74 3.99 -1.73
N -0.76 5.13 -1.98
C -1.44 2.10 -0.34
C -1.41 0.75 -0.05
H 2.79 -0.33 0.64
H 2.35 0.06 2.40
H 0.08 -2.55 2.82
H 0.46 -0.93 3.42
H -0.89 -1.18 2.31
H 1.55 -1.74 -0.62
H -1.40 -1.88 0.18
H -0.74 -2.20 -1.41
H 0.61 -0.31 -2.55
H 0.57 2.10 -3.07
H -2.01 2.79 0.27
H -1.98 0.37 0.79

## C=C(C)[C@@H](Br)Cc1ccc(F)cc1, C11H12BrF

Harmonic vibrations (cm^-1): 17, 44, 65, 76, 143, 160, 168, 198, 234, 337, 343, 420, 422, 428, 456, 488, 526, 547, 646, 662, 721, 751, 780, 804, 830, 848, 867, 926, 936, 959, 976, 992, 1034, 1037, 1068, 1083, 1113, 1174, 1177, 1202, 1231, 1266, 1312, 1320, 1332, 1342, 1363, 1416, 1448, 1458, 1483, 1497, 1505, 1553, 1644, 1660, 1697, 3040, 3062, 3103, 3106, 3121, 3135, 3146, 3173, 3184, 3215, 3216, 3236
Zero-point energy: 125.7 kcal/mol
Entropy at 298.15 K (vibrations below 60 cm^-1 counted as 60): 482.0 J/(mol K)
Rotational constants (GHz): 1.367, 0.257, 0.240

25
C=C(C)[C@@H](Br)Cc1ccc(F)cc1 C11H12BrF
C -2.20 1.31 0.32
C -0.95 1.64 0.64
C -0.51 1.83 2.07
C 0.07 1.82 -0.44
Br 0.68 3.69 -0.47
C 1.30 0.92 -0.33
C 0.91 -0.53 -0.49
C 0.62 -1.04 -1.76
C 0.22 -2.36 -1.93
C 0.12 -3.17 -0.82
F -0.26 -4.44 -0.98
C 0.40 -2.70 0.45
C 0.80 -1.38 0.61
H -2.95 1.15 1.08
H -2.50 1.18 -0.71
H -0.03 2.80 2.20
H -1.37 1.76 2.74
H 0.21 1.07 2.36
H -0.40 1.69 -1.41
H 1.78 1.08 0.63
H 2.00 1.21 -1.10
H 0.71 -0.39 -2.62
H 0.00 -2.76 -2.91
H 0.32 -3.37 1.30
H 1.02 -1.01 1.60

## C=C(C)[C@@H](Br)Cc1ccccc1, C11H13Br

Harmonic vibrations (cm^-1): 16, 51, 74, 83, 156, 165, 176, 228, 260, 364, 396, 410, 455, 494, 541, 566, 629, 668, 711, 744, 778, 790, 841, 858, 922, 926, 944, 986, 992, 1005, 1019, 1035, 1050, 1069, 1082, 1105, 1169, 1179, 1199, 1202, 1231, 1311, 1330, 1341, 1352, 1371, 1416, 1458, 1483, 1488, 1498, 1505, 1533, 1633, 1654, 1697, 3040, 3062, 3104, 3107, 3121, 3135, 3145, 3165, 3174, 3187, 3196, 3208, 3235
Zero-point energy: 130.8 kcal/mol
Entropy at 298.15 K (vibrations below 60 cm^-1 counted as 60): 464.8 J/(mol K)
Rotational constants (GHz): 1.377, 0.352, 0.320

25
C=C(C)[C@@H](Br)Cc1ccccc1 C11H13Br
C 0.34 -1.40 -2.15
C 0.65 -1.68 -0.88
C 2.06 -1.86 -0.42
C -0.45 -1.80 0.13
Br -0.52 -3.65 0.82
C -0.34 -0.85 1.32
C -0.49 0.58 0.88
C -1.76 1.08 0.57
C -1.92 2.39 0.12
C -0.81 3.21 -0.02
C 0.45 2.73 0.28
C 0.61 1.42 0.73
H 1.11 -1.28 -2.90
H -0.69 -1.27 -2.46
H 2.74 -1.85 -1.26
H 2.18 -2.81 0.11
H 2.36 -1.06 0.27
H -1.42 -1.67 -0.36
H 0.61 -1.00 1.82
H -1.13 -1.10 2.04
H -2.63 0.44 0.69
H -2.91 2.76 -0.11
H -0.94 4.23 -0.37
H 1.32 3.37 0.18
H 1.60 1.05 0.97

## C=C(C)[C@@H](Br)Cc1ccncc1, C10H12BrN

Harmonic vibrations (cm^-1): 18, 50, 72, 80, 155, 167, 175, 227, 262, 363, 384, 397, 456, 504, 543, 570, 671, 678, 745, 773, 786, 820, 862, 884, 928, 940, 980, 992, 1003, 1009, 1035, 1069, 1081, 1091, 1107, 1170, 1203, 1236, 1246, 1272, 1312, 1341, 1351, 1375, 1417, 1446, 1459, 1483, 1498, 1505, 1532, 1612, 1648, 1697, 3040, 3065, 3103, 3108, 3124, 3136, 3147, 3169, 3171, 3186, 3192, 3237
Zero-point energy: 123.5 kcal/mol
Entropy at 298.15 K (vibrations below 60 cm^-1 counted as 60): 464.0 J/(mol K)
Rotational constants (GHz): 1.413, 0.349, 0.319

24
C=C(C)[C@@H](Br)Cc1ccncc1 C10H12BrN
C -0.43 -2.39 -0.41
C -1.09 -1.46 0.27
C -1.28 -1.53 1.76
C -1.64 -0.27 -0.46
Br -3.60 -0.25 -0.30
C -1.11 1.08 0.01
C 0.38 1.18 -0.23
C 0.87 1.39 -1.52
C 2.24 1.43 -1.72
N 3.14 1.29 -0.74
C 2.66 1.09 0.49
C 1.31 1.03 0.79
H -0.30 -2.33 -1.49
H 0.01 -3.25 0.08
H -0.83 -0.68 2.26
H -0.82 -2.44 2.15
H -2.34 -1.54 2.01
H -1.46 -0.39 -1.53
H -1.63 1.86 -0.53
H -1.33 1.21 1.07
H 0.20 1.52 -2.35
H 2.64 1.60 -2.71
H 3.40 0.98 1.28
H 0.99 0.86 1.81

## C=C(C)C[C@@H](Br)C(C)C, C8H15Br

Harmonic vibrations (cm^-1): 56, 72, 93, 132, 180, 193, 220, 224, 236, 262, 362, 400, 423, 461, 478, 544, 670, 736, 793, 843, 918, 926, 934, 970, 983, 997, 1039, 1066, 1093, 1101, 1146, 1204, 1222, 1242, 1307, 1335, 1342, 1369, 1383, 1408, 1417, 1425, 1452, 1482, 1492, 1496, 1500, 1502, 1513, 1518, 1704, 3009, 3028, 3035, 3041, 3043, 3085, 3092, 3107, 3110, 3117, 3121, 3124, 3129, 3142, 3231
Zero-point energy: 133.3 kcal/mol
Entropy at 298.15 K (vibrations below 60 cm^-1 counted as 60): 446.3 J/(mol K)
Rotational constants (GHz): 1.511, 0.681, 0.585

24
C=C(C)C[C@@H](Br)C(C)C C8H15Br
C -1.77 -1.22 1.55
C -0.57 -0.64 1.62
C -0.30 0.51 2.55
C 0.58 -1.13 0.78
C 1.13 -0.05 -0.15
Br 2.68 -0.81 -1.09
C 0.12 0.54 -1.12
C -0.50 -0.48 -2.06
C 0.70 1.72 -1.90
H -1.96 -2.05 0.88
H -2.60 -0.88 2.17
H -1.17 0.74 3.16
H 0.54 0.28 3.21
H -0.02 1.41 1.99
H 1.39 -1.45 1.44
H 0.27 -1.99 0.19
H 1.58 0.75 0.43
H -0.68 0.93 -0.47
H 0.26 -0.94 -2.69
H -1.01 -1.27 -1.51
H -1.23 0.00 -2.70
H -0.07 2.21 -2.48
H 1.48 1.38 -2.58
H 1.14 2.46 -1.23

## C=C(C)C[C@@H](Br)CC(C)=O, C8H13BrO

Harmonic vibrations (cm^-1): 68, 73, 85, 105, 137, 147, 179, 187, 197, 243, 340, 391, 418, 442, 479, 513, 579, 708, 732, 830, 841, 862, 907, 918, 964, 991, 1009, 1030, 1073, 1093, 1133, 1172, 1184, 1222, 1276, 1300, 1336, 1359, 1388, 1403, 1418, 1450, 1460, 1472, 1483, 1486, 1496, 1503, 1699, 1773, 3033, 3040, 3044, 3044, 3092, 3094, 3102, 3112, 3130, 3137, 3138, 3163, 3227
Zero-point energy: 121.4 kcal/mol
Entropy at 298.15 K (vibrations below 60 cm^-1 counted as 60): 463.2 J/(mol K)
Rotational constants (GHz): 1.271, 0.559, 0.458

23
C=C(C)C[C@@H](Br)CC(C)=O C8H13BrO
C -1.90 -0.03 -0.84
C -0.88 -0.89 -0.83
C -0.94 -2.20 -0.09
C 0.38 -0.60 -1.59
C 1.55 -0.22 -0.68
Br 3.12 0.09 -1.81
C 1.28 1.03 0.15
C 0.50 0.74 1.42
C -0.33 1.88 1.95
O 0.59 -0.32 1.99
H -1.85 0.89 -1.40
H -2.81 -0.23 -0.30
H -0.15 -2.25 0.66
H -1.90 -2.32 0.42
H -0.81 -3.03 -0.78
H 0.68 -1.47 -2.17
H 0.22 0.22 -2.28
H 1.84 -1.04 -0.03
H 2.23 1.47 0.48
H 0.78 1.79 -0.45
H -1.14 2.09 1.25
H -0.74 1.62 2.92
H 0.28 2.78 2.02